Conformers (computed, isolated molecules, atoms numbered as in the SMILES, hydrogens last, machine-learned potential, ±0.4 kJ/mol)

**O=C(O)c1cc([N+](=O)[O-])n[nH]1**

conformer: shape, relative energy (kJ/mol)
1: O1-C2-O3-H12 0°; O1-C2-C4-C5 -180°; C5-C6-N7-O8 1°, 0.00
2: O1-C2-O3-H12 0°; O1-C2-C4-C5 1°; C5-C6-N7-O8 0°, 4.66
3: O1-C2-O3-H12 -180°; O1-C2-C4-C5 -180°; C5-C6-N7-O8 0°, 21.60

**C1C[C@H]2CC[C@H]3NCN[C@]23C1**

1: differs in other angles, 0.00
2: differs in other angles, 6.99

**C1C[C@H]2CC[C@H]3NCN[C@@]23C1**

1: differs in other angles, 0.00
2: differs in other angles, 6.89

**C1C[C@H]2CC[C@@H]3NCN[C@]23C1**

1: differs in other angles, 0.00
2: differs in other angles, 7.40
3: differs in other angles, 10.72

**C1C[C@H]2CC[C@@H]3NCN[C@@]23C1**

1: differs in other angles, 0.00
2: differs in other angles, 6.69

**CC1=C[C@H](Cc2ccccc2)C1**

1: C3-C4-C5-C6 -172°; C4-C5-C6-C7 98°, 0.00
2: C3-C4-C5-C6 -52°; C4-C5-C6-C7 80°, 1.95